**Enthalpies of isomers, computed (gas phase, 298.15 K)**

C10H18 (±0.2 kcal/mol)

isomer: enthalpy above the lowest of these (kcal/mol)
C=C[C@@H](CC)C[C@@H](C)C=C: 0.8
C=C[C@@H](CC)C[C@H](C)C=C: 0.0

C9H9NO2Si (±0.6 kcal/mol)

C#C[SiH2]Cc1ccc([N+](=O)[O-])cc1: 97.5
N#Cc1ccc(C[SiH2]C(=O)O)cc1: 0.0

C12H18O2 (±0.2 kcal/mol)

C=CO[C@@H](/C=C\CC(C)=O)C1CCC1: 1.4
C=CO[C@@H](/C=C/CC(C)=O)C1CCC1: 0.0

C5H14N2O (±0.4 kcal/mol)

COCC(CN)CN: 14.9
CN(C)[C@@H](CN)CO: 14.0
NC[C@@H](N)CCCO: 3.3
NCC(CN)CCO: 2.9
NCCC(O)CCN: 0.0

C8H11N3O2S (±0.6 kcal/mol)

O=C[C@@H](Nc1cnsc1)N1CCCO1: 65.5
CN(C)c1sncc1NC(=O)[C@@H]1CO1: 39.4
CN[C@@H](CO)Sc1nccc(C=O)n1: 21.7
C[C@@H]1c2ncncc2C[C@H]1S(N)(=O)=O: 0.0

C12H14FN (±0.2 kcal/mol)

CN(C)/C=C\C=C/c1ccc(F)cc1: 6.5
CN(C)/C=C\C=C\c1ccc(F)cc1: 4.4
CN(C)/C=C/C=C\c1ccc(F)cc1: 1.8
CN(C)/C=C/C=C/c1ccc(F)cc1: 0.0